Bond dissociation enthalpies of O=C(O)c1ncccc1C(F)(F)F (computed, isolated molecules, 298.15 K, ±0.02 eV)

| bond | radicals formed | bond dissociation enthalpy (eV) |
| --- | --- | --- |
| C-C | O=[C]O + FC(F)(F)c1[c]nccc1 | 4.184 |
| C-C | O=C(O)c1[c]cccn1 + F[C](F)F | 4.569 |
| C-H | O=C(O)c1n[c]ccc1C(F)(F)F + hydrogen atom ([H]) | 4.755 |
| C-O | O=[C]c1ncccc1C(F)(F)F + hydroxyl radical ([OH]) | 4.775 |
| O-H | [O]C(=O)c1ncccc1C(F)(F)F + hydrogen atom ([H]) | 4.869 |
| C-H | O=C(O)c1ncc[c]c1C(F)(F)F + hydrogen atom ([H]) | 4.944 |
| C-H | O=C(O)c1nc[c]cc1C(F)(F)F + hydrogen atom ([H]) | 4.977 |
| C-F | O=C(O)c1ncccc1[C](F)F + fluorine atom ([F]) | 5.142 |